Calculated bond lengths and angles of N/C=C/CC=O (gas phase, atoms numbered as in the SMILES, hydrogens last):

{"bond": "N1-C2", "length_angstrom": 1.391}
{"bond": "C2=C3", "length_angstrom": 1.337}
{"bond": "C3-C4", "length_angstrom": 1.500}
{"bond": "C4-C5", "length_angstrom": 1.508}
{"bond": "C5=O6", "length_angstrom": 1.206}

{"angle": "N1-C2-C3", "value_degrees": 125.8}
{"angle": "C2-C3-C4", "value_degrees": 123.1}
{"angle": "C3-C4-C5", "value_degrees": 110.1}
{"angle": "C4-C5-O6", "value_degrees": 124.6}